Vibrations, calculated (isolated molecules, harmonic):

O=C(O)[SiH2]OCS, C2H6O3SSi

Frequencies (harmonic, cm-1): 32, 57, 90, 132, 197, 296, 341, 367, 384, 464, 631, 695, 707, 728, 772, 792, 835, 899, 960, 1057, 1127, 1148, 1300, 1323, 1362, 1497, 1749, 2255, 2317, 2707, 3055, 3124, 3711
Zero-point energy: 222.0 kJ/mol
Entropy at 298.15 K (vibrations below 60 cm^-1 counted as 60): 399.5 J/(mol K)
Rotational constants (GHz): 3.032, 1.069, 0.825

O=C(O)[SiH2]OCc1ccc(C(F)(F)F)cc1, C9H9F3O3Si

Frequencies (harmonic, cm-1): 6, 19, 39, 47, 61, 98, 103, 172, 189, 200, 272, 316, 326, 349, 378, 408, 416, 446, 461, 523, 584, 602, 626, 644, 645, 694, 718, 743, 766, 777, 782, 837, 861, 877, 892, 965, 982, 998, 1007, 1039, 1090, 1126, 1130, 1144, 1179, 1206, 1208, 1247, 1273, 1320, 1338, 1354, 1358, 1411, 1451, 1519, 1560, 1631, 1670, 1748, 2264, 2306, 3068, 3121, 3184, 3192, 3209, 3214, 3712
Zero-point energy: 449.2 kJ/mol
Entropy at 298.15 K (vibrations below 60 cm^-1 counted as 60): 533.4 J/(mol K)
Rotational constants (GHz): 0.898, 0.224, 0.206

O=C(O)[SiH2]OCc1ccco1, C6H8O4Si

Frequencies (harmonic, cm-1): 30, 56, 71, 80, 105, 183, 207, 316, 324, 374, 422, 457, 612, 626, 646, 693, 706, 756, 762, 773, 791, 845, 888, 893, 900, 936, 965, 992, 1036, 1109, 1115, 1141, 1185, 1247, 1261, 1312, 1318, 1404, 1429, 1500, 1543, 1640, 1751, 2264, 2303, 3076, 3131, 3260, 3271, 3292, 3714
Zero-point energy: 357.2 kJ/mol
Entropy at 298.15 K (vibrations below 60 cm^-1 counted as 60): 444.0 J/(mol K)
Rotational constants (GHz): 1.590, 0.677, 0.593

O=CCO[SiH2]c1ccccc1, C8H10O2Si

Frequencies (harmonic, cm-1): 33, 57, 78, 100, 143, 210, 213, 254, 336, 397, 401, 490, 625, 639, 685, 706, 712, 734, 749, 753, 810, 874, 891, 914, 944, 993, 997, 1013, 1015, 1050, 1095, 1106, 1144, 1175, 1209, 1227, 1290, 1300, 1358, 1395, 1400, 1464, 1472, 1522, 1615, 1638, 1791, 2254, 2278, 2939, 2982, 3058, 3159, 3176, 3185, 3194, 3205
Zero-point energy: 421.4 kJ/mol
Entropy at 298.15 K (vibrations below 60 cm^-1 counted as 60): 437.7 J/(mol K)
Rotational constants (GHz): 1.656, 0.682, 0.601

O=C[SiH2]OCC(=O)O, C3H6O4Si

Frequencies (harmonic, cm-1): 51, 87, 106, 138, 145, 185, 305, 424, 481, 505, 521, 628, 645, 658, 722, 782, 890, 898, 925, 999, 1040, 1173, 1240, 1290, 1345, 1394, 1454, 1485, 1691, 1820, 2249, 2279, 2852, 3058, 3106, 3772
Zero-point energy: 247.3 kJ/mol
Entropy at 298.15 K (vibrations below 60 cm^-1 counted as 60): 399.0 J/(mol K)
Rotational constants (GHz): 2.662, 1.346, 1.149

O=C[SiH2]OC[SiH3], C2H8O2Si2

Frequencies (harmonic, cm-1): 25, 81, 90, 134, 150, 182, 225, 435, 487, 515, 572, 624, 727, 770, 819, 874, 904, 924, 940, 958, 959, 969, 1116, 1257, 1327, 1394, 1481, 1693, 2228, 2252, 2266, 2274, 2282, 2836, 3010, 3073
Zero-point energy: 244.3 kJ/mol
Entropy at 298.15 K (vibrations below 60 cm^-1 counted as 60): 399.7 J/(mol K)
Rotational constants (GHz): 4.458, 1.090, 0.923